## Bond strengths, computed (gas phase, 298.15 K, from a machine-learned potential, ±0.5 kcal/mol)

### COC(CC(C)(C)C)=NCCC#N

bond: radicals formed | bond dissociation enthalpy (kcal/mol)
- C-O: [CH3] + CC(C)(C)CC([O])=NCCC#N | 73.4
- C-O: C[O] + CC(C)(C)C[C]=NCCC#N | 95.8
- C-C: CO[C]=NCCC#N + [CH2]C(C)(C)C | 95.5
- C-C: [CH2]C(=NCCC#N)OC + C[C](C)C | 80.5
- C-C: COC(C[C](C)C)=NCCC#N + [CH3] | 86.9
- C-N: COC(=[N])CC(C)(C)C + [CH2]CC#N | 82.2
- C-C: [CH2]N=C(CC(C)(C)C)OC + [CH2]C#N | 73.7
- C-C: [CH2]CN=C(CC(C)(C)C)OC + [C]#N | 122.8
- C-H: [CH2]OC(CC(C)(C)C)=NCCC#N + [H] | 99.3
- C-H: COC([CH]C(C)(C)C)=NCCC#N + [H] | 93.9
- C-H: [CH2]C(C)(C)CC(=NCCC#N)OC + [H] | 102.2
- C-H: COC(CC(C)(C)C)=N[CH]CC#N + [H] | 89.1
- C-H: COC(CC(C)(C)C)=NC[CH]C#N + [H] | 94.3

### CC(=O)CCC(=O)Cl

- C-C: [CH3] + O=[C]CCC(=O)Cl | 86.5
- C-C: C[C]=O + [CH2]CC(=O)Cl | 84.9
- C-C: [CH2]C(C)=O + [CH2]C(=O)Cl | 81.3
- C-C: [CH2]CC(C)=O + O=[C]Cl | 88.2
- C-Cl: CC(=O)CC[C]=O + [Cl] | 85.0
- C-H: [CH2]C(=O)CCC(=O)Cl + [H] | 96.6
- C-H: CC(=O)[CH]CC(=O)Cl + [H] | 94.2
- C-H: CC(=O)C[CH]C(=O)Cl + [H] | 94.5

### CP[Si](C)(C)C

- C-P: [CH3] + C[Si](C)(C)[PH] | 70.8
- P-Si: C[PH] + C[Si](C)C | 74.1
- C-Si: CP[Si](C)C + [CH3] | 89.3
- C-H: [CH2]P[Si](C)(C)C + [H] | 95.7
- P-H: C[P][Si](C)(C)C + [H] | 81.1
- C-H: [CH2][Si](C)(C)PC + [H] | 100.3

### FC(F)(F)c1cccc(C(F)(F)F)c1

- C-F: [F] + F[C](F)c1cccc(C(F)(F)F)c1 | 118.8
- C-C: F[C](F)F + FC(F)(F)c1c[c]ccc1 | 109.8
- C-H: FC(F)(F)c1[c]ccc(C(F)(F)F)c1 + [H] | 114.6
- C-H: FC(F)(F)c1c[c]cc(C(F)(F)F)c1 + [H] | 114.0
- C-H: FC(F)(F)c1[c]c(C(F)(F)F)ccc1 + [H] | 115.7

### C#CCCc1ccccc1

- C-C: [C]#C + [CH2]Cc1ccccc1 | 125.6
- C-C: C#C[CH2] + [CH2]c1ccccc1 | 66.6
- C-C: C#CC[CH2] + [c]1ccccc1 | 103.6
- C-H: [C]#CCCc1ccccc1 + [H] | 133.2
- C-H: C#C[CH]Cc1ccccc1 + [H] | 89.4
- C-H: C#CC[CH]c1ccccc1 + [H] | 89.0
- C-H: C#CCCc1[c]cccc1 + [H] | 112.6
- C-H: C#CCCc1c[c]ccc1 + [H] | 112.6
- C-H: C#CCCc1cc[c]cc1 + [H] | 112.9

### CC(=O)CC(C)CS(C)(=O)=O

- C-C: [CH3] + CC(C[C]=O)CS(C)(=O)=O | 86.9
- C-C: C[C]=O + [CH2]C(C)CS(C)(=O)=O | 87.0
- C-C: [CH2]C(C)=O + C[CH]CS(C)(=O)=O | 83.2
- C-C: CC(=O)C[CH]CS(C)(=O)=O + [CH3] | 86.4
- C-C: C[CH]CC(C)=O + [CH2]S(C)(=O)=O | 93.8
- C-S: [CH2]C(C)CC(C)=O + C[S](=O)=O | 74.7
- C-S: CC(=O)CC(C)C[S](=O)=O + [CH3] | 72.2
- C-H: [CH2]C(=O)CC(C)CS(C)(=O)=O + [H] | 98.0
- C-H: CC(=O)[CH]C(C)CS(C)(=O)=O + [H] | 94.1
- C-H: C[C](CC(C)=O)CS(C)(=O)=O + [H] | 96.0
- C-H: [CH2]C(CC(C)=O)CS(C)(=O)=O + [H] | 102.1
- C-H: CC(=O)CC(C)[CH]S(C)(=O)=O + [H] | 101.7
- C-H: [CH2]S(=O)(=O)CC(C)CC(C)=O + [H] | 105.6

### C=COCC(=C)N(C)C

- C-O: [CH]=C + C=C(C[O])N(C)C | 100.7
- C-O: C=C[O] + [CH2]C(=C)N(C)C | 54.0
- C-C: [CH2]OC=C + C=[C]N(C)C | 94.5
- C-N: C=[C]COC=C + C[N]C | 93.8
- C-N: C=COCC(=C)[N]C + [CH3] | 69.3
- C-H: [CH]=COCC(=C)N(C)C + [H] | 114.1
- C-H: C=[C]OCC(=C)N(C)C + [H] | 109.8
- C-H: C=CO[CH]C(=C)N(C)C + [H] | 88.3
- C-H: [CH]=C(COC=C)N(C)C + [H] | 112.9
- C-H: [CH2]N(C)C(=C)COC=C + [H] | 90.7

### CC(=O)CC(=O)Nc1cccc(C#N)c1

- C-C: [CH3] + N#Cc1cccc(NC(=O)C[C]=O)c1 | 87.3
- C-C: C[C]=O + [CH2]C(=O)Nc1cccc(C#N)c1 | 81.3
- C-C: [CH2]C(C)=O + N#Cc1cccc(N[C]=O)c1 | 84.2
- C-N: CC(=O)C[C]=O + N#Cc1cccc([NH])c1 | 88.0
- C-N: CC(=O)CC([NH])=O + N#Cc1c[c]ccc1 | 113.5
- C-C: CC(=O)CC(=O)Nc1c[c]ccc1 + [C]#N | 133.7
- C-H: [CH2]C(=O)CC(=O)Nc1cccc(C#N)c1 + [H] | 96.2
- C-H: CC(=O)[CH]C(=O)Nc1cccc(C#N)c1 + [H] | 90.7
- N-H: CC(=O)CC(=O)[N]c1cccc(C#N)c1 + [H] | 102.2
- C-H: CC(=O)CC(=O)Nc1[c]ccc(C#N)c1 + [H] | 113.5
- C-H: CC(=O)CC(=O)Nc1c[c]cc(C#N)c1 + [H] | 113.2
- C-H: CC(=O)CC(=O)Nc1cc[c]c(C#N)c1 + [H] | 115.2
- C-H: CC(=O)CC(=O)Nc1[c]c(C#N)ccc1 + [H] | 115.3